# Conformers, calculated (isolated molecules, atoms numbered as in the SMILES, hydrogens last, machine-learned potential, ±0.4 kJ/mol)

## O=C(N[C@]12CC[C@H]1NCO2)c1cccnn1

| conformer | shape | ΔE (kJ/mol) |
| --- | --- | --- |
| 1 | O1-C2-N3-C4 -8°; C2-N3-C4-C5 157°; O1-C2-C11-C12 1° | 0.0 |
| 2 | O1-C2-N3-C4 10°; C2-N3-C4-C5 -49°; O1-C2-C11-C12 2° | 13.4 |
| 3 | O1-C2-N3-C4 -5°; C2-N3-C4-C5 162°; O1-C2-C11-C12 -1° | 14.2 |
| 4 | O1-C2-N3-C4 159°; C2-N3-C4-C5 -167°; O1-C2-C11-C12 -27°; hydrogen bond N8-H···N16 2.29 Å | 28.2 |
| 5 | O1-C2-N3-C4 9°; C2-N3-C4-C5 -47°; O1-C2-C11-C12 3° | 28.4 |

## O=C(N[C@]12CCC[C@H](C#CO)[C@H]1CN[C@H](O)C2)C1CCCCCC1

| conformer | shape | ΔE (kJ/mol) |
| --- | --- | --- |
| 1 | O1-C2-N3-C4 -7°; C2-N3-C4-C5 -57°; N14-C15-O16-H39 52°; O1-C2-C18-C19 73°; N3 on C4 axial; C17 on C4 equatorial; C9 on C8 axial; C13 on C12 axial; N3 on C4 equatorial; C5 on C4 axial; C8 on C12 equatorial; O16 on C15 equatorial | 0.0 |
| 2 | O1-C2-N3-C4 -4°; C2-N3-C4-C5 -58°; N14-C15-O16-H39 52°; O1-C2-C18-C19 -141°; N3 on C4 axial; C17 on C4 equatorial; C9 on C8 axial; C13 on C12 axial; N3 on C4 equatorial; C5 on C4 axial; C8 on C12 equatorial; O16 on C15 equatorial | 2.5 |
| 3 | O1-C2-N3-C4 15°; C2-N3-C4-C5 -59°; N14-C15-O16-H39 36°; O1-C2-C18-C19 -84° | 20.8 |
| 4 | O1-C2-N3-C4 10°; C2-N3-C4-C5 -65°; N14-C15-O16-H39 72°; O1-C2-C18-C19 89° | 29.0 |

## O=C(N[C@]12CCC[C@H](C#CO)[C@H]1CN[C@@H](O)C2)C1CCCCCC1

| conformer | shape | ΔE (kJ/mol) |
| --- | --- | --- |
| 1 | O1-C2-N3-C4 -2°; C2-N3-C4-C5 -61°; N14-C15-O16-H39 -179°; O1-C2-C18-C19 -55° | 0.0 |
| 2 | O1-C2-N3-C4 3°; C2-N3-C4-C5 -63°; N14-C15-O16-H39 58°; O1-C2-C18-C19 -114° | 0.7 |
| 3 | O1-C2-N3-C4 2°; C2-N3-C4-C5 -64°; N14-C15-O16-H39 180°; O1-C2-C18-C19 158° | 0.9 |
| 4 | O1-C2-N3-C4 -2°; C2-N3-C4-C5 -66°; N14-C15-O16-H39 -44°; O1-C2-C18-C19 54° | 1.1 |
| 5 | O1-C2-N3-C4 2°; C2-N3-C4-C5 177°; N14-C15-O16-H39 -49°; O1-C2-C18-C19 -76° | 1.8 |

## O=C(N[C@]12CCC[C@@H]1CC2)c1cccc2c1CS2

| conformer | shape | ΔE (kJ/mol) |
| --- | --- | --- |
| 1 | O1-C2-N3-C4 -3°; C2-N3-C4-C5 -78°; O1-C2-C11-C12 -165° | 0.0 |
| 2 | O1-C2-N3-C4 -4°; C2-N3-C4-C5 -79°; O1-C2-C11-C12 -174° | 0.3 |
| 3 | O1-C2-N3-C4 -4°; C2-N3-C4-C5 -78°; O1-C2-C11-C12 14° | 2.7 |

## O=C(N[C@]12CCC[C@H]1CC2)c1cccc2ccccc12

| conformer | shape | ΔE (kJ/mol) |
| --- | --- | --- |
| 1 | O1-C2-N3-C4 -1°; C2-N3-C4-C5 174°; O1-C2-C11-C12 134° | 0.0 |
| 2 | O1-C2-N3-C4 0°; C2-N3-C4-C5 175°; O1-C2-C11-C12 -133° | 0.4 |
| 3 | O1-C2-N3-C4 0°; C2-N3-C4-C5 68°; O1-C2-C11-C12 133° | 0.7 |
| 4 | O1-C2-N3-C4 -2°; C2-N3-C4-C5 175°; O1-C2-C11-C12 -48° | 3.6 |

## O=C(N[C@]12CCC[C@@H]1CC2)c1cccc2ccccc12

| conformer | shape | ΔE (kJ/mol) |
| --- | --- | --- |
| 1 | O1-C2-N3-C4 -2°; C2-N3-C4-C5 -79°; O1-C2-C11-C12 -134° | 0.0 |
| 2 | O1-C2-N3-C4 -2°; C2-N3-C4-C5 -78°; O1-C2-C11-C12 133° | 0.3 |
| 3 | O1-C2-N3-C4 2°; C2-N3-C4-C5 -80°; O1-C2-C11-C12 -44° | 2.0 |